Calculated geometry (gas phase, Å, at the energy minimum):

31
C10H18N2O
O 2.278 0.984 1.299
C -2.383 1.219 -0.932
H -1.147 -0.932 -2.235
H -0.533 -0.278 2.478
H -2.036 2.605 0.724
C -0.283 -0.344 0.287
C 0.528 -0.488 -0.976
H 0.201 1.735 0.292
N 1.919 -0.152 3.214
C -0.433 -0.108 -2.115
H -2.637 1.032 1.222
H 1.357 0.221 -0.938
C -0.548 1.060 0.685
H 2.888 -0.072 3.461
C -1.963 1.535 0.525
C 2.044 -2.237 -0.247
H 1.626 -2.287 0.767
C -1.241 1.199 -1.974
H 1.310 -0.712 3.776
H -3.136 1.942 -1.251
C 1.514 0.375 2.026
N 1.093 -1.799 -1.258
H 0.147 -0.070 -3.039
H 2.882 -1.541 -0.224
H -2.873 0.242 -0.958
H 2.425 -3.221 -0.512
H -0.564 2.040 -1.808
C 0.083 0.134 1.689
H -1.698 1.377 -2.949
H -1.163 -0.984 0.304
H 0.342 -2.474 -1.334
SMILES: CN[C@H]1CCCC[C@H]2[C@H](C(N)=O)[C@@H]21

30
C8H18BNO2
H 2.094 -0.578 3.393
C -0.319 1.309 0.861
H -1.629 2.850 0.165
H 0.339 -0.654 3.527
O 0.665 -3.099 0.562
H -0.311 -4.146 -1.355
H 0.805 -0.999 -2.310
C 1.163 -0.210 2.969
C 0.493 -0.242 -1.588
C -1.277 1.879 -0.187
C -0.624 2.085 -1.554
H -1.236 0.358 -2.678
H 0.981 -2.393 1.168
H -2.165 1.249 -0.278
H 0.674 1.736 0.682
H -0.986 -0.616 1.541
B -0.042 -2.482 -0.415
H -1.370 -0.830 -0.748
C -0.317 -0.916 -0.457
H 1.125 0.874 3.107
H 0.298 2.655 -1.402
H -1.274 2.715 -2.167
H -0.620 1.657 1.850
N 1.067 -0.635 1.576
H 0.240 1.108 -3.245
H 1.417 0.194 -1.191
O -0.551 -3.222 -1.449
C -0.184 -0.223 0.907
H 1.847 -0.244 1.058
C -0.304 0.820 -2.342
SMILES: CN[C@H]1CCCCC[C@H]1B(O)O

30
C8H18BNO2
H 0.134 0.161 -3.514
O -0.938 3.128 1.280
H 1.408 -0.404 2.456
H 0.699 1.020 0.805
H -1.366 -1.097 1.386
C 1.503 -1.512 -0.242
C 1.258 -2.100 1.147
H -0.521 -2.006 -0.733
H 2.104 -2.225 -0.809
H -1.276 1.165 -3.156
B -1.306 1.899 0.802
H 1.139 1.243 -1.509
C -0.330 0.666 0.657
H 0.255 1.924 -3.582
H -1.026 0.081 2.623
C 0.206 -1.237 -1.007
H 2.198 -2.486 1.548
H -1.477 0.077 -1.051
C -0.419 0.148 -0.783
O -2.625 1.718 0.503
H -3.130 2.521 0.648
N 0.133 1.209 -1.629
H 2.108 -0.602 -0.167
H 0.438 -1.717 3.083
H 0.371 -1.360 -2.079
C -0.602 -0.399 1.738
H 0.006 3.201 1.418
C 0.656 -1.148 2.176
H 0.596 -2.964 1.031
C -0.195 1.094 -3.041
SMILES: CN[C@H]1CCCCC[C@@H]1B(O)O

50
C17H28F3NO
H -4.651 0.751 -0.919
H 1.384 -2.133 1.348
H -1.494 -1.948 0.084
H 1.636 0.201 -2.343
H 1.244 2.097 -0.010
H 1.226 -0.907 3.999
H -3.209 0.647 -1.921
C 3.454 -0.685 0.022
C -0.978 0.103 0.480
N 1.070 -1.413 1.988
C -1.411 1.529 0.101
H 4.199 -1.391 0.390
F -5.891 -1.468 -0.348
H -0.541 2.871 -1.406
F -5.381 -3.230 -1.484
H -1.143 -0.092 1.542
C -4.914 -2.351 -0.612
H 3.784 1.731 -2.472
C -2.917 1.712 -0.052
H -3.130 2.691 -0.486
C 1.805 1.171 -1.862
H 4.269 -0.508 -1.948
C 3.296 1.369 -1.565
O -3.823 -1.785 -1.118
C 0.839 1.330 -0.680
H 2.665 -1.300 -0.415
H 1.523 1.924 -2.603
H 3.030 1.205 0.993
H 0.722 -0.816 -0.471
H -0.887 1.243 -1.986
F -4.679 -2.998 0.540
H 1.038 0.638 2.156
C 2.880 0.142 1.182
H -3.612 -0.821 0.711
C -1.730 -0.963 -0.320
H -1.405 -0.955 -1.365
H 3.420 -0.066 2.106
C 1.383 -0.102 1.423
C 0.538 0.060 0.159
H 1.291 -2.634 3.661
H 5.072 0.496 -0.765
H -3.375 1.707 0.941
H 3.394 2.182 -0.840
C 1.619 -1.656 3.312
H 2.713 -1.624 3.370
C 4.089 0.148 -1.092
H -1.070 2.201 0.895
C -3.224 -0.736 -0.307
C -0.546 1.818 -1.119
C -3.570 0.618 -0.891
SMILES: CN[C@H]1CCCCC[C@H]2C[C@H]3CC[C@@H](OC(F)(F)F)C[C@H]3[C@@H]21

50
C17H28F3NO
H -2.266 -2.813 -0.742
C 2.965 1.858 -0.104
H -2.442 -0.121 -2.115
H 0.444 1.938 0.735
H -0.353 -2.347 0.043
F 2.608 5.336 0.156
C -0.033 -0.335 2.175
C -4.007 -1.558 -0.504
H -1.618 -1.410 -2.938
H -4.489 -2.395 0.008
H -4.759 -1.132 -1.173
H 1.624 -0.823 0.906
H -3.360 0.424 -0.008
C 2.345 0.775 2.117
H -2.719 -0.954 2.447
C -0.583 -0.739 -1.194
N 0.149 -1.907 -0.717
H -0.451 -3.313 -2.237
H -0.033 -1.406 2.388
F 2.677 4.151 -1.646
H 2.072 0.270 -1.209
C 3.458 1.091 1.115
H 1.405 1.864 -1.580
C -2.418 -0.909 1.399
H 0.055 -0.305 -1.973
H 2.747 0.159 2.923
H 3.779 1.971 -0.819
H 1.017 -3.702 -1.327
C -0.677 0.364 -0.127
C -1.243 0.052 1.289
O 2.590 3.191 0.363
C -1.907 -1.059 -1.946
H -1.606 1.020 1.649
H 1.975 1.700 2.567
C 3.058 4.203 -0.359
H -0.087 0.179 3.136
H -1.288 1.147 -0.585
F 4.399 4.260 -0.372
H 4.264 1.659 1.579
H -3.275 -2.703 -2.146
C -2.848 -2.106 -1.338
H 3.886 0.152 0.752
C 0.436 -2.886 -1.753
H 1.041 -2.412 -2.527
C 1.217 0.069 1.385
C 1.751 1.219 -0.771
H -2.094 -1.922 1.148
H -4.475 -0.265 1.138
C -3.608 -0.500 0.519
C 0.679 0.971 0.274
SMILES: CN[C@H]1CCCCC[C@H]2C[C@@H]3CC[C@H](OC(F)(F)F)C[C@H]3[C@H]21

24
C7H15NO
H -1.179 0.503 -1.099
H 0.867 -0.733 -1.350
H 1.873 -1.491 -0.131
N -0.914 -1.844 -0.027
C -0.028 -0.885 0.595
C 1.899 0.669 -0.085
H 0.314 -1.228 1.581
H -2.095 1.499 0.028
H 2.933 0.569 -0.420
H -0.537 2.992 -1.030
C -1.102 1.107 -0.192
H 1.933 0.900 0.982
H -0.017 2.731 0.629
O -0.740 0.290 0.915
H -1.396 -2.926 1.756
H -2.512 -1.639 1.286
C -0.115 2.250 -0.347
H 1.926 2.688 -0.826
C 1.185 -0.662 -0.306
H -2.493 -3.149 0.377
C 1.258 1.825 -0.853
H -0.369 -2.566 -0.480
C -1.871 -2.428 0.901
H 1.178 1.530 -1.904
SMILES: CN[C@H]1CCCCCO1